Computed bond strengths (isolated molecules, 298.15 K, ±0.016 eV)

OCO[SiH3]:

{"bond": "C-O", "radicals_formed": "[OH] + [CH2]O[SiH3]", "bond_dissociation_enthalpy_ev": 4.268}
{"bond": "C-O", "radicals_formed": "[CH2]O + [O][SiH3]", "bond_dissociation_enthalpy_ev": 4.326}
{"bond": "O-Si", "radicals_formed": "[O]CO + [SiH3]", "bond_dissociation_enthalpy_ev": 4.813}
{"bond": "O-H", "radicals_formed": "[O]CO[SiH3] + [H]", "bond_dissociation_enthalpy_ev": 4.510}
{"bond": "C-H", "radicals_formed": "O[CH]O[SiH3] + [H]", "bond_dissociation_enthalpy_ev": 4.141}
{"bond": "Si-H", "radicals_formed": "OCO[SiH2] + [H]", "bond_dissociation_enthalpy_ev": 4.035}

[SiH3]OCBr:

{"bond": "O-Si", "radicals_formed": "[SiH3] + [O]CBr", "bond_dissociation_enthalpy_ev": 4.699}
{"bond": "C-O", "radicals_formed": "[O][SiH3] + [CH2]Br", "bond_dissociation_enthalpy_ev": 4.052}
{"bond": "C-Br", "radicals_formed": "[CH2]O[SiH3] + [Br]", "bond_dissociation_enthalpy_ev": 2.855}
{"bond": "Si-H", "radicals_formed": "[SiH2]OCBr + [H]", "bond_dissociation_enthalpy_ev": 3.912}
{"bond": "C-H", "radicals_formed": "[SiH3]O[CH]Br + [H]", "bond_dissociation_enthalpy_ev": 4.125}

[SiH3]OCC1CC1:

{"bond": "O-Si", "radicals_formed": "[SiH3] + [O]CC1CC1", "bond_dissociation_enthalpy_ev": 4.834}
{"bond": "C-O", "radicals_formed": "[O][SiH3] + [CH2]C1CC1", "bond_dissociation_enthalpy_ev": 4.057}
{"bond": "C-C", "radicals_formed": "[CH2]O[SiH3] + [CH]1CC1", "bond_dissociation_enthalpy_ev": 4.181}
{"bond": "Si-H", "radicals_formed": "[SiH2]OCC1CC1 + [H]", "bond_dissociation_enthalpy_ev": 4.019}
{"bond": "C-H", "radicals_formed": "[SiH3]O[CH]C1CC1 + [H]", "bond_dissociation_enthalpy_ev": 4.057}
{"bond": "C-H", "radicals_formed": "[SiH3]OC[C]1CC1 + [H]", "bond_dissociation_enthalpy_ev": 4.677}
{"bond": "C-H", "radicals_formed": "[SiH3]OCC1[CH]C1 + [H]", "bond_dissociation_enthalpy_ev": 4.721}